Bonds broken and formed (computed, isolated molecules, 298.15 K, bond dissociation enthalpies in kcal/mol, ±0.5 kcal/mol):

CC(=O)C1CCCCN1 + N -> CC(=O)C1CCCC(N)N1 + [H][H]; broken C-H in CC(=O)C1CCCCN1 91.8, N-H in N 107.2; formed C-N in CC(=O)C1CCCC(N)N1 82.5, H-H in [H][H] 104.1; ΔH 199.0 - 186.6 = 12.4 kcal/mol

CC(=O)NC1CCCC(Br)N1 + F -> CC(=O)NC1CCCC(F)N1 + Br; broken C-Br in CC(=O)NC1CCCC(Br)N1 69.5, F-H in F 136.3; formed C-F in CC(=O)NC1CCCC(F)N1 114.5, Br-H in Br 87.2; ΔH 205.8 - 201.7 = 4.1 kcal/mol

CC(=O)NC1CCCC(C(=O)O)N1 + Br -> O=C(O)C1CCCC(Br)N1 + CC(N)=O; broken C-N in CC(=O)NC1CCCC(C(=O)O)N1 91.7, Br-H in Br 87.2; formed C-Br in O=C(O)C1CCCC(Br)N1 70.4, N-H in CC(N)=O 111.6; ΔH 178.9 - 182.0 = -3.1 kcal/mol

CC(=O)NC1CCCC(C(N)=O)N1 + C -> CC1CCCC(C(N)=O)N1 + CC(N)=O; broken C-N in CC(=O)NC1CCCC(C(N)=O)N1 94.1, C-H in C 104.7; formed C-C in CC1CCCC(C(N)=O)N1 84.7, N-H in CC(N)=O 111.6; ΔH 198.8 - 196.3 = 2.5 kcal/mol

CC(=O)NC1CCCC(N)N1 + Br -> CC(=O)Br + NC1CCCC(N)N1; broken C-N in CC(=O)NC1CCCC(N)N1 97.1, Br-H in Br 87.2; formed C-Br in CC(=O)Br 69.3, N-H in NC1CCCC(N)N1 101.8; ΔH 184.3 - 171.1 = 13.2 kcal/mol